Reaction thermochemistry, computed (gas phase, 298.15 K, machine-learned potential, ±0.6 kcal/mol)

reaction: ΔH (kcal/mol), ΔG (kcal/mol)
C#Cc1nc(C(F)(F)F)cs1 + [H][H] ⇌ C=Cc1nc(C(F)(F)F)cs1: -45.6, -36.9
C#CCOC(C)=O + ClCl ⇌ C#CC(Cl)OC(C)=O + Cl: -26.6, -25.8
C#CC(=S)CSC + OO ⇌ C#CC(=S)CS(C)=O + O: -50.1, -48.5
CSCCCS + C ⇌ CCS + CCSC: 3.6, 1.0